Bond dissociation enthalpies of CC(=O)Nc1ccc(C(C)(C)C)cc1 (calculated, isolated molecules, 298.15 K, ±0.03 eV)

| bond | radicals formed | bond dissociation enthalpy (eV) |
| --- | --- | --- |
| C-H | CC(=O)Nc1[c]cc(C(C)(C)C)cc1 + hydrogen atom ([H]) | 4.882 |
| C-H | CC(=O)Nc1c[c]c(C(C)(C)C)cc1 + hydrogen atom ([H]) | 4.832 |
| C-N | CC([NH])=O + CC(C)(C)c1cc[c]cc1 | 4.764 |
| C-H | [CH2]C(C)(C)c1ccc(NC(C)=O)cc1 + hydrogen atom ([H]) | 4.434 |
| C-C | CC(=O)Nc1cc[c]cc1 + tert-butyl radical (C[C](C)C) | 4.290 |
| C-H | [CH2]C(=O)Nc1ccc(C(C)(C)C)cc1 + hydrogen atom ([H]) | 4.241 |
| N-H | CC(=O)[N]c1ccc(C(C)(C)C)cc1 + hydrogen atom ([H]) | 4.129 |
| C-C | methyl radical ([CH3]) + CC(C)(C)c1ccc(N[C]=O)cc1 | 3.800 |
| C-N | acetyl radical (C[C]=O) + CC(C)(C)c1ccc([NH])cc1 | 3.567 |
| C-C | C[C](C)c1ccc(NC(C)=O)cc1 + methyl radical ([CH3]) | 3.270 |